**Acidities, calculated (gas phase, 298.15 K, ±3 kJ/mol)**

CC(=O)NC1(O)CCC(Cl)C1Sc1cccc(C)n1

| ion formed | atom | deprotonation enthalpy (kJ/mol) |
| --- | --- | --- |
| CC(=O)[N-]C1(O)CCC(Cl)C1Sc1cccc(C)n1 | N | 1455.8 |
| CC(=O)NC1([O-])CCC(Cl)C1Sc1cccc(C)n1 | O | 1473.9 |
| [CH2-]C(=O)NC1(O)CCC(Cl)C1Sc1cccc(C)n1 | C | 1527.4 |

CC(=O)NC1(OC(F)(F)F)CC(C(N)=O)C1[N+](=O)[O-]

| ion formed | atom | deprotonation enthalpy (kJ/mol) |
| --- | --- | --- |
| CC(=O)NC1(OC(F)(F)F)CC(C(N)=O)[C-]1[N+](=O)[O-] | C | 1360.5 |
| CC(=O)[N-]C1(OC(F)(F)F)CC(C(N)=O)C1[N+](=O)[O-] | N | 1364.3 |
| CC(=O)NC1(OC(F)(F)F)CC(C([NH-])=O)C1[N+](=O)[O-] | N | 1422.1 |
| CC(=O)NC1(OC(F)(F)F)C[C-](C(N)=O)C1[N+](=O)[O-] | C | 1467.7 |
| [CH2-]C(=O)NC1(OC(F)(F)F)CC(C(N)=O)C1[N+](=O)[O-] | C | 1474.0 |

CC(=O)NC1(S(C)(=O)=O)CCN(B(O)O)C1

| ion formed | atom | deprotonation enthalpy (kJ/mol) |
| --- | --- | --- |
| CC(=O)[N-]C1(S(C)(=O)=O)CCN(B(O)O)C1 | N | 1440.8 |
| CC(=O)NC1(S(C)(=O)=O)CCN(B([O-])O)C1 | O | 1454.8 |
| [CH2-]S(=O)(=O)C1(NC(C)=O)CCN(B(O)O)C1 | C | 1483.8 |
| [CH2-]C(=O)NC1(S(C)(=O)=O)CCN(B(O)O)C1 | C | 1513.8 |